Computed electron affinities of radicals (isolated molecules, 298.15 K, machine-learned potential, ±0.4 kcal/mol):

radical: anion | electron affinity (kcal/mol)
- C[N]C(=O)C(N)O: C[N-]C(=O)C(N)O | 71.1
- CNC(=O)[C](N)O: CNC(=O)[C-](N)O | 18.9
- CNC(=O)C([NH])O: CNC(=O)C([NH-])O | 41.9
- CNC(=O)C(N)[O]: CNC(=O)C(N)[O-] | 60.7
- C[N]C(=O)C(N)S: C[N-]C(=O)C(N)S | 70.1
- CNC(=O)[C](N)S: CNC(=O)[C-](N)S | 27.4
- CNC(=O)C(N)[S]: CNC(=O)C(N)[S-] | 62.7
- C[N]C(=O)C(N)S(C)=O: C[N-]C(=O)C(N)S(C)=O | 78.0
- CNC(=O)[C](N)S(C)=O: CNC(=O)[C-](N)S(C)=O | 39.4
- [CH2]S(=O)C(N)C(=O)NC: [CH2-]S(=O)C(N)C(=O)NC | 54.0
- C[N]C(=O)C(N)SC: C[N-]C(=O)C(N)SC | 67.5
- CNC(=O)[C](N)SC: CNC(=O)[C-](N)SC | 27.8